Computed geometry (gas phase, Å, at the energy minimum)

45
C17H23N3O2
C 3.55 -0.67 3.06
H 2.65 0.02 -0.93
C -1.53 0.16 -0.49
C -4.15 1.74 -3.01
H 3.52 -1.31 -0.19
H 1.73 -2.96 1.16
H -1.32 1.41 1.30
H -1.94 -0.24 2.95
H -3.15 -1.42 -0.35
C -0.08 0.03 -0.97
N -2.39 2.42 -1.63
H -2.00 -1.71 -1.67
C 2.91 -0.42 0.03
C 1.80 -2.03 1.73
H 4.14 -0.82 3.97
O 0.25 -2.29 -0.60
O -5.20 3.56 -4.21
C 4.43 0.09 2.06
C -2.33 1.15 -1.33
H 0.95 -2.03 2.41
C 1.63 -0.86 0.77
H 2.69 -0.06 3.35
C -1.94 -0.49 1.90
H -4.48 3.92 -3.68
N -3.38 2.70 -2.52
C -2.50 -0.95 -1.09
H -2.21 -1.50 1.64
H -0.06 -0.13 -2.05
C 3.10 -2.03 2.54
H 1.26 0.01 1.31
C 0.58 -1.16 -0.29
H 4.90 0.94 2.57
H 3.05 1.43 1.10
H -6.16 1.85 -3.62
C 3.72 0.61 0.82
H 2.96 -2.72 3.38
C -5.19 2.17 -3.99
C -1.60 0.41 0.99
N -4.11 0.40 -2.73
H 3.91 -2.45 1.94
H 0.46 0.95 -0.74
H 4.47 1.05 0.15
C -3.16 0.16 -1.86
H 5.24 -0.57 1.76
H -5.01 1.64 -4.93

Structure: C=C[C@@]1(CC(=O)C2CCCCCC2)Cc2nc(CO)nnc21